**Electron affinities of radicals (computed, isolated molecules, 298.15 K, machine-learned potential, ±0.7 kcal/mol)**

radical	anion	electron affinity (kcal/mol)
[CH2]C(=O)NC1CCCCCCC1C=NOC(C)C	[CH2-]C(=O)NC1CCCCCCC1C=NOC(C)C	38.1
CC(=O)[N]C1CCCCCCC1C=NOC(C)C	CC(=O)[N-]C1CCCCCCC1C=NOC(C)C	67.8